Reaction enthalpies from bond strengths (computed, isolated molecules, 298.15 K, bond dissociation enthalpies in kcal/mol, ±0.5 kcal/mol)

CC(=S)OCC=O + methane, C -> COC(C)=S + acetaldehyde, CC=O
Broken: O-C in CC(=S)OCC=O 54.7, C-H in methane, C 104.7
Formed: O-C in COC(C)=S 62.8, C-H in acetaldehyde, CC=O 95.3
ΔH = 159.4 - 158.1 = 1.3 kcal/mol

(2-oxopropyl)cyclopropane, CC(=O)CC1CC1 + chlorine, ClCl -> CC(=O)CC1(Cl)CC1 + hydrogen chloride, Cl
Broken: C-H in (2-oxopropyl)cyclopropane, CC(=O)CC1CC1 106.5, Cl-Cl in chlorine, ClCl 57.8
Formed: C-Cl in CC(=O)CC1(Cl)CC1 90.7, H-Cl in hydrogen chloride, Cl 103.0
ΔH = 164.3 - 193.7 = -29.4 kcal/mol